## Computed conformers (gas phase, atoms numbered as in the SMILES, hydrogens last, ±0.1 kcal/mol)

### CC(=O)Nc1ccnnc1C(=O)N[C@H]1CCC[C@@H]2SCC[C@H]12

| conformer | shape | energy above the lowest (kcal/mol) |
| --- | --- | --- |
| 1 | C1-C2-N4-C5 -178°; C2-N4-C5-C6 1°; N9-C10-C11-O12 179°; C10-C11-N13-C14 -180°; C11-N13-C14-C15 157°; N13 on C14 axial; S19 on C18 equatorial; C21 on C22 axial; hydrogen bond N4-H···O12 1.80 Å | 0.00 |
| 2 | C1-C2-N4-C5 179°; C2-N4-C5-C6 0°; N9-C10-C11-O12 -179°; C10-C11-N13-C14 -178°; C11-N13-C14-C15 109°; N13 on C14 axial; S19 on C18 equatorial; C21 on C22 axial; hydrogen bond N4-H···O12 1.79 Å | 0.69 |
| 3 | C1-C2-N4-C5 177°; C2-N4-C5-C6 1°; N9-C10-C11-O12 178°; C10-C11-N13-C14 180°; C11-N13-C14-C15 134°; hydrogen bond N4-H···O12 1.79 Å | 2.59 |
| 4 | C1-C2-N4-C5 -178°; C2-N4-C5-C6 1°; N9-C10-C11-O12 178°; C10-C11-N13-C14 179°; C11-N13-C14-C15 128°; hydrogen bond N4-H···O12 1.79 Å | 2.87 |
| 5 | C1-C2-N4-C5 -178°; C2-N4-C5-C6 -1°; N9-C10-C11-O12 -179°; C10-C11-N13-C14 -179°; C11-N13-C14-C15 94°; hydrogen bond N4-H···O12 1.79 Å | 2.90 |

### CC(=O)Nc1ccnnc1C(=O)N[C@H]1CCC[C@@H]2SCC[C@@H]12

| conformer | shape | energy above the lowest (kcal/mol) |
| --- | --- | --- |
| 1 | C1-C2-N4-C5 -177°; C2-N4-C5-C6 -1°; N9-C10-C11-O12 180°; C10-C11-N13-C14 -180°; C11-N13-C14-C15 144°; N13 on C14 axial; S19 on C18 equatorial; C21 on C22 equatorial; hydrogen bond N4-H···O12 1.79 Å | 0.00 |
| 2 | C1-C2-N4-C5 178°; C2-N4-C5-C6 1°; N9-C10-C11-O12 177°; C10-C11-N13-C14 -179°; C11-N13-C14-C15 142°; N13 on C14 axial; S19 on C18 equatorial; C21 on C22 equatorial; hydrogen bond N4-H···O12 1.79 Å | 0.02 |
| 3 | C1-C2-N4-C5 -177°; C2-N4-C5-C6 0°; N9-C10-C11-O12 -180°; C10-C11-N13-C14 -180°; C11-N13-C14-C15 82°; N13 on C14 axial; S19 on C18 equatorial; C21 on C22 equatorial; hydrogen bond N4-H···O12 1.79 Å | 0.57 |
| 4 | C1-C2-N4-C5 179°; C2-N4-C5-C6 1°; N9-C10-C11-O12 -178°; C10-C11-N13-C14 -177°; C11-N13-C14-C15 96°; N13 on C14 axial; S19 on C18 equatorial; C21 on C22 equatorial; hydrogen bond N4-H···O12 1.79 Å | 0.64 |
| 5 | C1-C2-N4-C5 179°; C2-N4-C5-C6 1°; N9-C10-C11-O12 178°; C10-C11-N13-C14 179°; C11-N13-C14-C15 146°; hydrogen bond N4-H···O12 1.79 Å | 5.55 |

### NC(=O)[C@H]1CO[C@H](Cc2ccccc2)C1

| conformer | shape | energy above the lowest (kcal/mol) |
| --- | --- | --- |
| 1 | H16-N1-C2-O3 -177°; N1-C2-C4-C5 125°; O6-C7-C8-C9 -66°; C7-C8-C9-C10 79° | 0.00 |
| 2 | H16-N1-C2-O3 -177°; N1-C2-C4-C5 -36°; O6-C7-C8-C9 -61°; C7-C8-C9-C10 -99°; hydrogen bond N1-H···O6 2.12 Å | 0.05 |
| 3 | H16-N1-C2-O3 -176°; N1-C2-C4-C5 -38°; O6-C7-C8-C9 177°; C7-C8-C9-C10 -74°; hydrogen bond N1-H···O6 2.11 Å | 0.75 |

### C#C[C@H](N)C(=O)OCC#N

| conformer | shape | energy above the lowest (kcal/mol) |
| --- | --- | --- |
| 1 | C2-C3-N4-H13 -71°; C2-C3-C5-O6 96°; C3-C5-O7-C8 174°; C5-O7-C8-C9 -79° | 0.00 |
| 2 | C2-C3-N4-H13 48°; C2-C3-C5-O6 95°; C3-C5-O7-C8 176°; C5-O7-C8-C9 180° | 0.09 |
| 3 | C2-C3-N4-H13 46°; C2-C3-C5-O6 100°; C3-C5-O7-C8 176°; C5-O7-C8-C9 81° | 0.21 |
| 4 | C2-C3-N4-H13 -169°; C2-C3-C5-O6 120°; C3-C5-O7-C8 180°; C5-O7-C8-C9 -176° | 0.52 |
| 5 | C2-C3-N4-H13 -54°; C2-C3-C5-O6 -105°; C3-C5-O7-C8 180°; C5-O7-C8-C9 179° | 0.80 |